Vibrations (calculated, gas phase, harmonic)

**NS(=O)(=O)[C@H]1CCCCC[C@H](/C=C/C2CCCCC2)C1, C16H29NO2S**

Frequencies (harmonic, cm-1): 13, 31, 35, 60, 71, 80, 99, 144, 155, 179, 197, 223, 227, 231, 247, 252, 282, 300, 330, 341, 374, 395, 404, 429, 434, 442, 456, 473, 485, 512, 531, 554, 569, 601, 656, 745, 780, 792, 797, 808, 829, 848, 859, 867, 884, 895, 908, 910, 928, 942, 968, 986, 990, 998, 1035, 1048, 1053, 1067, 1085, 1089, 1091, 1105, 1117, 1121, 1134, 1139, 1145, 1169, 1181, 1187, 1208, 1210, 1224, 1243, 1258, 1282, 1284, 1291, 1297, 1307, 1312, 1328, 1330, 1333, 1336, 1347, 1368, 1372, 1377, 1378, 1384, 1386, 1389, 1392, 1397, 1398, 1406, 1410, 1419, 1485, 1486, 1489, 1490, 1492, 1492, 1496, 1502, 1507, 1510, 1525, 1594, 1721, 3003, 3005, 3014, 3017, 3019, 3019, 3019, 3022, 3027, 3030, 3033, 3044, 3049, 3057, 3066, 3068, 3069, 3072, 3073, 3074, 3078, 3079, 3084, 3098, 3104, 3118, 3120, 3536, 3647
Zero-point energy: 11.990 eV
Entropy at 298.15 K (vibrations below 60 cm^-1 counted as 60): 616.3 J/(mol K)
Rotational constants (GHz): 0.458, 0.151, 0.121

**NS(=O)(=O)[C@H]1CCCCC[C@H](/C=C\C2CCCCC2)C1, C16H29NO2S**

Frequencies (harmonic, cm-1): 30, 34, 42, 49, 73, 94, 115, 148, 156, 190, 207, 222, 232, 235, 247, 288, 295, 312, 335, 346, 376, 393, 413, 420, 422, 440, 454, 511, 513, 527, 536, 605, 626, 635, 657, 705, 757, 777, 795, 798, 809, 824, 833, 858, 872, 905, 906, 907, 924, 940, 967, 979, 986, 1002, 1004, 1042, 1054, 1066, 1067, 1088, 1092, 1103, 1120, 1124, 1130, 1131, 1162, 1168, 1180, 1201, 1206, 1211, 1232, 1244, 1261, 1278, 1284, 1292, 1298, 1300, 1312, 1323, 1334, 1342, 1353, 1366, 1369, 1373, 1376, 1387, 1389, 1390, 1392, 1393, 1398, 1408, 1410, 1420, 1445, 1484, 1485, 1489, 1489, 1491, 1492, 1496, 1498, 1509, 1511, 1527, 1592, 1692, 3005, 3006, 3009, 3014, 3019, 3020, 3023, 3025, 3026, 3028, 3045, 3055, 3057, 3059, 3064, 3068, 3071, 3073, 3075, 3078, 3081, 3082, 3090, 3102, 3109, 3119, 3145, 3536, 3648
Zero-point energy: 12.010 eV
Entropy at 298.15 K (vibrations below 60 cm^-1 counted as 60): 607.0 J/(mol K)
Rotational constants (GHz): 0.441, 0.208, 0.157

**NS(=O)(=O)[C@H]1CCCCC[C@@H](/C=C/C2CCCCC2)C1, C16H29NO2S**

Frequencies (harmonic, cm-1): 19, 31, 43, 55, 69, 76, 106, 111, 157, 181, 203, 221, 224, 230, 236, 272, 279, 305, 337, 356, 358, 378, 404, 415, 440, 448, 455, 477, 510, 514, 520, 564, 575, 628, 660, 729, 757, 798, 806, 810, 822, 843, 860, 876, 892, 905, 908, 909, 931, 942, 968, 987, 999, 1005, 1006, 1037, 1053, 1068, 1085, 1091, 1094, 1114, 1121, 1129, 1130, 1142, 1147, 1165, 1183, 1194, 1207, 1222, 1236, 1239, 1246, 1286, 1292, 1294, 1294, 1304, 1309, 1319, 1333, 1335, 1343, 1354, 1365, 1368, 1376, 1377, 1383, 1387, 1389, 1393, 1396, 1400, 1404, 1407, 1419, 1485, 1490, 1490, 1492, 1492, 1494, 1496, 1502, 1508, 1510, 1523, 1594, 1715, 3000, 3001, 3007, 3014, 3014, 3017, 3019, 3021, 3022, 3029, 3034, 3044, 3062, 3064, 3066, 3068, 3070, 3071, 3074, 3074, 3075, 3080, 3084, 3101, 3106, 3112, 3134, 3532, 3643
Zero-point energy: 11.993 eV
Entropy at 298.15 K (vibrations below 60 cm^-1 counted as 60): 617.7 J/(mol K)
Rotational constants (GHz): 0.497, 0.138, 0.121

**C=C[C@H]1C[C@@H](C(C)(C)C)OC1=O, C10H16O2**

Frequencies (harmonic, cm-1): 53, 65, 102, 111, 176, 212, 220, 258, 262, 283, 305, 314, 345, 382, 426, 456, 519, 560, 602, 621, 646, 746, 787, 835, 898, 938, 953, 956, 965, 992, 1003, 1016, 1030, 1036, 1043, 1062, 1100, 1158, 1194, 1220, 1242, 1262, 1274, 1301, 1313, 1328, 1364, 1378, 1402, 1404, 1407, 1434, 1459, 1487, 1493, 1496, 1503, 1514, 1515, 1530, 1695, 1844, 3004, 3012, 3027, 3032, 3040, 3071, 3101, 3105, 3109, 3113, 3126, 3129, 3133, 3152, 3176, 3243
Zero-point energy: 6.637 eV
Entropy at 298.15 K (vibrations below 60 cm^-1 counted as 60): 460.8 J/(mol K)
Rotational constants (GHz): 1.567, 0.631, 0.519

**N#Cc1cc(CN)n[nH]1, C5H6N4**

Frequencies (harmonic, cm-1): 53, 109, 136, 204, 259, 317, 444, 473, 522, 536, 560, 673, 689, 734, 845, 861, 994, 1000, 1038, 1080, 1155, 1185, 1199, 1280, 1319, 1402, 1439, 1471, 1514, 1515, 1594, 1663, 2288, 3024, 3074, 3288, 3507, 3596, 3676
Zero-point energy: 3.144 eV
Entropy at 298.15 K (vibrations below 60 cm^-1 counted as 60): 376.9 J/(mol K)
Rotational constants (GHz): 4.573, 0.932, 0.793

**C=C(O)CCC(C)=O, C6H10O2**

Frequencies (harmonic, cm-1): 36, 61, 100, 166, 229, 234, 358, 439, 456, 487, 584, 634, 654, 755, 768, 797, 830, 899, 939, 985, 1002, 1046, 1084, 1193, 1219, 1254, 1299, 1373, 1386, 1402, 1412, 1452, 1459, 1473, 1482, 1486, 1735, 1763, 3031, 3044, 3048, 3073, 3115, 3118, 3168, 3174, 3272, 3666
Zero-point energy: 4.131 eV
Entropy at 298.15 K (vibrations below 60 cm^-1 counted as 60): 391.5 J/(mol K)
Rotational constants (GHz): 4.376, 1.203, 1.043